Computed electron affinities of radicals (gas phase, 298.15 K, ±0.5 kcal/mol)

radical: anion; electron affinity (kcal/mol)
CCOC1=C[N]C(OC(N)CO)=N1: CCOc1c[n-]c(OC(N)CO)n1; 52.5
CCOC1=C[N]C(C(=O)OC)=C1: CCOc1c[n-]c(C(=O)OC)c1; 57.4
CCOC1=C[N]N=N1: CCOc1c[n-]nn1; 66.8